Tautomeric equilibria, computed (gas phase, 298.15 K, machine-learned potential, ±0.03 eV)

tautomer A	tautomer B	ΔH (A to B) (eV)	ΔG (A to B) (eV)	B at equilibrium (%)
[O-][N+](O)=Cc1ccc(C(F)(F)F)cc1	O=[N+]([O-])Cc1ccc(C(F)(F)F)cc1	-0.295	-0.307	>99